**Electron affinities of radicals (calculated, isolated molecules, 298.15 K, ±0.5 kcal/mol)**

radical: anion; electron affinity (kcal/mol)
- CO[CH]C(=O)Nc1cccc(S)c1: CO[CH-]C(=O)Nc1cccc(S)c1; 37.5
- COCC(=O)[N]c1cccc(S)c1: COCC(=O)[N-]c1cccc(S)c1; 69.3
- COCC(=O)Nc1cccc([S])c1: COCC(=O)Nc1cccc([S-])c1; 57.7
- [C]#Cc1cc2cccc(C#N)c2[nH]1: [C-]#Cc1cc2cccc(C#N)c2[nH]1; 81.8
- C#CC1=Cc2cccc(C#N)c2[N]1: C#Cc1cc2cccc(C#N)c2[n-]1; 76.5
- CC(=O)[CH]S(=O)(=O)NCC(=O)O: CC(=O)[CH-]S(=O)(=O)NCC(=O)O; 85.6
- CC(=O)CS(=O)(=O)[N]CC(=O)O: CC(=O)CS(=O)(=O)[N-]CC(=O)O; 97.2
- CC(=O)CS(=O)(=O)N[CH]C(=O)O: CC(=O)CS(=O)(=O)N[CH-]C(=O)O; 56.0
- CC(=O)CS(=O)(=O)NCC([O])=O: CC(=O)CS(=O)(=O)NCC(=O)[O-]; 102.1
- [NH]c1nc(=O)[nH]cc1CF: [NH-]c1nc(=O)[nH]cc1CF; 83.2
- NC1=NC(=O)[N]C=C1CF: Nc1nc(=O)[n-]cc1CF; 77.5